# Reaction thermochemistry, computed (gas phase, 298.15 K, machine-learned potential, ±4 kJ/mol)

reaction,type,reaction enthalpy (kJ/mol)
C#CCNS(=O)(=O)c1cccc(OC)c1 + C = C#C + CCNS(=O)(=O)c1cccc(OC)c1,exchange of groups with methane,17
C#CCNS(=O)(=O)c1cccc(OC)c1 + ClCl = C#CCNS(=O)(=O)c1cccc(OCCl)c1 + Cl,chlorination of a saturated carbon,-126
C#CCNS(=O)(=O)c1cccc(OC)c1 + ClCl = C#CCNS(=O)(=O)c1cc(Cl)cc(OC)c1 + Cl,chlorination of the aromatic ring,-120
C#CCNS(=O)(=O)c1cccc(OC)c1 + C = C#CC + CNS(=O)(=O)c1cccc(OC)c1,exchange of groups with methane,4
C#CCNS(=O)(=O)c1cccc(S)c1 + C = C#CC + CNS(=O)(=O)c1cccc(S)c1,exchange of groups with methane,4
C#CCNS(=O)(=O)c1cccc(S)c1 + [H][H] = C=CCNS(=O)(=O)c1cccc(S)c1,hydrogenation of the C#C bond to C=C,-177
C#CCNS(=O)(=O)c1cccc(S)c1 + O[N+](=O)[O-] = C#CCNS(=O)(=O)c1cc(S)ccc1[N+](=O)[O-] + O,nitration of the aromatic ring with nitric acid,-103
C#CCNS(=O)(=O)c1cccc(S)c1 + ClCl = C#CCNS(=O)(=O)c1cc(S)ccc1Cl + Cl,chlorination of the aromatic ring,-112
C#CCNS(=O)(=O)c1cccc([N+](=O)[O-])c1 + ClCl = C#CCNS(=O)(=O)c1cccc([N+](=O)[O-])c1Cl + Cl,chlorination of the aromatic ring,-86
C#CCNS(=O)(=O)c1cccc([N+](=O)[O-])c1 + ClCl = C#CCNS(=O)(=O)c1ccc(Cl)c([N+](=O)[O-])c1 + Cl,chlorination of the aromatic ring,-92
C#CCNS(=O)(=O)c1cccc([N+](=O)[O-])c1 + [H][H] = C=CCNS(=O)(=O)c1cccc([N+](=O)[O-])c1,hydrogenation of the C#C bond to C=C,-176
C#CCNS(=O)(=O)c1cccc([N+](=O)[O-])c1 + ClCl = C#CC(Cl)NS(=O)(=O)c1cccc([N+](=O)[O-])c1 + Cl,chlorination of a saturated carbon,-112
C#CCNS(=O)(=O)c1ccccc1 + O[N+](=O)[O-] = C#CCNS(=O)(=O)c1ccc([N+](=O)[O-])cc1 + O,nitration of the aromatic ring with nitric acid,-114
C#CCNS(=O)(=O)c1ccccc1 + O[N+](=O)[O-] = C#CCNS(=O)(=O)c1ccccc1[N+](=O)[O-] + O,nitration of the aromatic ring with nitric acid,-105
C#CCNS(=O)(=O)c1ccccc1 + C = C#C + CCNS(=O)(=O)c1ccccc1,exchange of groups with methane,16
C#CCNS(=O)(=O)c1ccccc1 + ClCl = C#CCNS(=O)(=O)c1cccc(Cl)c1 + Cl,chlorination of the aromatic ring,-120